# C56 fullerenes with a closed shell (from a machine-learned potential, ±0.17 eV), calculated

| cage | pairs of pentagons that share an edge | roundness (shortest over longest axis) | energy above the lowest C56 cage with a closed shell (eV) |
| --- | --- | --- | --- |
| C56 no. 187 | 13 | 0.68 | 7.71 |
| C56 no. 886 | 7 | 0.78 | 3.33 |
| C56 no. 247 | 10 | 0.63 | 6.34 |
| C56 no. 138 | 12 | 0.61 | 8.34 |
| C56 no. 317 | 9 | 0.65 | 4.78 |
| C56 no. 759 | 8 | 0.66 | 4.85 |
| C56 no. 283 | 8 | 0.69 | 3.90 |
| C56 no. 410 | 8 | 0.73 | 4.13 |
| C56 no. 601 | 7 | 0.75 | 3.14 |
| C56 no. 745 | 8 | 0.73 | 4.87 |
| C56 no. 237 | 7 | 0.73 | 2.92 |
| C56 no. 639 | 7 | 0.74 | 3.32 |